Calculated isomers of C9H15NO (gas phase, 298.15 K, from a machine-learned potential, ±0.2 kcal/mol)

isomer              ΔH relative to the lowest isomer listed (kcal/mol)
C=CC(C=C)OC/C=C\CN  1.2
C=CC(C=C)OC/C=C/CN  0.0